Computed conformers of CC(=O)O[C@@H](NO)N1CC[C@@H](N)[C@H]2C[C@@H](S(C)(=O)=O)OC[C@@H]21 (gas phase, atoms numbered as in the SMILES, hydrogens last, ±0.004 eV)

| conformer | shape | ΔE (eV) |
| --- | --- | --- |
| 1 | C1-C2-O4-C5 -178°; C2-O4-C5-N6 143°; O4-C5-N6-O7 -73°; C5-N6-O7-H28 115°; O4-C5-N8-C9 -45°; C5 on N8 equatorial; N12 on C11 axial; C14 on C13 equatorial; C21 on C22 equatorial; C11 on C13 equatorial; S16 on C15 equatorial; N8 on C22 equatorial | 0.000 |
| 2 | C1-C2-O4-C5 -179°; C2-O4-C5-N6 70°; O4-C5-N6-O7 52°; C5-N6-O7-H28 97°; O4-C5-N8-C9 14°; C5 on N8 equatorial; N12 on C11 axial; C14 on C13 equatorial; C21 on C22 equatorial; C11 on C13 equatorial; S16 on C15 equatorial; N8 on C22 equatorial | 0.204 |
| 3 | C1-C2-O4-C5 -172°; C2-O4-C5-N6 106°; O4-C5-N6-O7 -49°; C5-N6-O7-H28 -115°; O4-C5-N8-C9 175° | 0.243 |
| 4 | C1-C2-O4-C5 173°; C2-O4-C5-N6 145°; O4-C5-N6-O7 44°; C5-N6-O7-H28 -56°; O4-C5-N8-C9 160°; C5 on N8 equatorial; N12 on C11 axial; C14 on C13 equatorial; C21 on C22 equatorial; C11 on C13 equatorial; S16 on C15 equatorial; N8 on C22 equatorial | 0.263 |
| 5 | C1-C2-O4-C5 171°; C2-O4-C5-N6 82°; O4-C5-N6-O7 -164°; C5-N6-O7-H28 -105°; O4-C5-N8-C9 -55° | 0.327 |